Reaction thermochemistry, computed (isolated molecules, 298.15 K, ±0.03 eV)

| reaction | type | heat of reaction (eV) |
| --- | --- | --- |
| CC(=O)NC1CCN(F)CC1 + chlorine, ClCl -> CC(=O)NC1(Cl)CCN(F)CC1 + hydrogen chloride, Cl | chlorination of a saturated carbon | -1.347 |
| CC(=O)NC1CCN(F)CC1 + methane, C -> ethane, CC + O=CNC1CCN(F)CC1 | exchange of groups with methane | 0.360 |
| CC(=O)NC1CCN(F)CC1 + chlorine, ClCl -> CC(=O)NC1CCN(F)CC1Cl + hydrogen chloride, Cl | chlorination of a saturated carbon | -1.305 |
| CC(=O)NC1CCN(F)CC1 + water, O -> acetic acid, CC(=O)O + NC1CCN(F)CC1 | hydrolysis of the C(=O)-N bond | 0.206 |
| CC#CC(N)C(=O)O -> CC#CCN + carbon dioxide, O=C=O | loss of carbon dioxide | -0.345 |
| CC#CC(N)C(=O)O + chlorine, ClCl -> NC(C#CCCl)C(=O)O + hydrogen chloride, Cl | chlorination of a saturated carbon | -1.033 |
| CC#CC(N)C(=O)O + chlorine, ClCl -> CC#CC(N)(Cl)C(=O)O + hydrogen chloride, Cl | chlorination of a saturated carbon | -1.277 |
| CC#CC(N)C(=O)O + methylamine, CN -> CC#CC(N)C(=O)NC + water, O | condensation of the acid with methylamine | -0.405 |
| CC#CC(N)C(=O)O + hydrogen, [H][H] -> CC=CC(N)C(=O)O | hydrogenation of the C#C bond to C=C | -1.810 |
| CC#CC(N)C(=O)O + methane, C -> CC#CC + glycine, NCC(=O)O | exchange of groups with methane | -0.002 |
| CC#CC(N)C(=O)O + methanol, CO -> CC#CC(N)C(=O)OC + water, O | esterification with methanol | -0.226 |
| CC#CC(N)C(=O)O + methane, C -> CC#CC(C)N + formic acid, O=CO | exchange of groups with methane | 0.250 |